Bond lengths and angles, computed (isolated molecules, atoms numbered as in the SMILES, hydrogens last):

CS(=O)(=O)N1CC[C@@H](N)C1

bond,length (Å)
C1-S2,1.760
S2=O3,1.429
S2=O4,1.436
S2-N5,1.642
N5-C6,1.486
C6-C7,1.533
C7-C8,1.525
C8-N9,1.456
C8-C10,1.529
C10-N5,1.481

angle,value (degrees)
C1-S2-O3,109.0
C1-S2-O4,106.9
C1-S2-N5,101.8
O3-S2-O4,119.3
O3-S2-N5,107.4
O4-S2-N5,111.2
S2-N5-C6,116.4
S2-N5-C10,117.2
C6-N5-C10,109.1
N5-C6-C7,104.5
C6-C7-C8,103.6
C7-C8-N9,109.9
C7-C8-C10,101.0
N9-C8-C10,114.6

C=C[C@@H](CN)OC/C=C/O

bond,length (Å)
C1=C2,1.331
C2-C3,1.498
C3-C4,1.515
C4-N5,1.458
C3-O6,1.423
O6-C7,1.421
C7-C8,1.487
C8=C9,1.332
C9-O10,1.359

angle,value (degrees)
C1-C2-C3,123.8
C2-C3-C4,111.8
C2-C3-O6,111.1
C4-C3-O6,105.9
C3-C4-N5,109.4
C3-O6-C7,113.0
O6-C7-C8,108.8
C7-C8-C9,121.7
C8-C9-O10,126.5

C=C[C@@H](CN)OC/C=C\O

bond,length (Å)
C1=C2,1.332
C2-C3,1.497
C3-C4,1.519
C4-N5,1.459
C3-O6,1.438
O6-C7,1.431
C7-C8,1.502
C8=C9,1.337
C9-O10,1.355

angle,value (degrees)
C1-C2-C3,122.8
C2-C3-C4,112.8
C2-C3-O6,111.0
C4-C3-O6,105.3
C3-C4-N5,110.3
C3-O6-C7,113.9
O6-C7-C8,113.0
C7-C8-C9,123.8
C8-C9-O10,125.6

C[Si](C)(C#CCC(=O)n1nnc(N)n1)[C@@H](C#N)S(N)(=O)=O

bond,length (Å)
C1-Si2,1.849
Si2-C3,1.848
Si2-C4,1.820
C4#C5,1.214
C5-C6,1.459
C6-C7,1.517
C7=O8,1.194
C7-N9,1.421
N9:N10,1.334
N10:N11,1.292
N11:C12,1.375
C12-N13,1.361
C12:N14,1.317
Si2-C15,1.938
C15-C16,1.450
C16#N17,1.157
C15-S18,1.785
S18-N19,1.632
S18=O20,1.426
S18=O21,1.426
N14:N9,1.349

angle,value (degrees)
C1-Si2-C3,114.3
C1-Si2-C4,111.8
C1-Si2-C15,109.4
C3-Si2-C4,110.6
C3-Si2-C15,109.0
C4-Si2-C15,100.8
Si2-C4-C5,173.2
C4-C5-C6,179.1
C5-C6-C7,111.8
C6-C7-O8,124.9
C6-C7-N9,113.8
O8-C7-N9,121.2
C7-N9-N10,123.2
C7-N9-N14,123.1